Geometry, calculated (isolated molecules, Å, at the energy minimum)

11
C2H4N4O
H -0.9290 -0.2023 -1.9689
N 2.3498 -0.1305 0.3572
N 0.7805 0.8801 1.3373
H -2.4985 -0.4635 -1.1532
C 0.2528 0.1951 0.3143
C -1.4240 -0.5732 -1.0755
O -1.0429 0.2199 0.0610
H -1.1484 -1.6114 -0.9123
H 0.3421 1.4755 2.0157
N 1.2016 -0.4459 -0.3183
N 2.1160 0.6562 1.3427
SMILES: COc1nnn[nH]1